## Torsional energies of C[P@@H]c1ccc(N)cc1, calculated (isolated molecules, the rest relaxed at each angle, atoms numbered as in the SMILES, hydrogens last, ±0.4 kJ/mol)

C1-P2-C3-C4 angle (degrees): energy (kJ/mol)
-150: 3
-120: 0
-90: 1
-60: 5
-30: 5
0: 4
30: 3
60: 0
90: 1
120: 4
150: 5
180: 4